**Enthalpies of isomers of C8H14N2O3, calculated (isolated molecules, 298.15 K, ±2 kJ/mol)**

isomer                                            relative enthalpy (kJ/mol)
C[C@@H]1CC[C@@H](C(N)=O)N[C@H]1C(=O)O             0
CC(=O)N1C[C@@H](O)CC[C@@H]1C(N)=O                 19
COC(=O)[C@@H]1C[C@H]2OCN[C@H]2CN1                 173
CC(=O)CCN1CO[C@@]2(O)CN[C@@H]12                   262
C[C@@H]1CNCC[C@H]1C(=O)O/C=N\O                    270
CC(=O)N[C@@H]1C[C@@H]2NOC[C@@H]2CO1               282
CC(=O)[C@@H]1CN[C@@](/C=C\O)(NO)C1                326
CC(=O)N(C)[C@@H]1CN[C@@H]2OOC[C@@H]21             384
CN1CO[C@@H]2CCCC[C@@]21[N+](=O)[O-]               408
O=[N+]([O-])C[C@@]12CCN[C@@H]1COCC2               425
NC[C@@]12OC[C@@H]1CCC[C@H]2[N+](=O)[O-]           462
C[C@@H](O[C@@H]1C[C@@H]2CC[C@@H]2N1)[N+](=O)[O-]  465